**Calculated vibrations (gas phase, harmonic)**

COc1ccc(N(C(N)=O)C(=O)O)cc1, C9H10N2O4

Harmonic vibrations (cm^-1): 24, 53, 69, 100, 104, 114, 151, 190, 220, 262, 268, 368, 403, 419, 430, 454, 479, 498, 553, 559, 610, 648, 651, 744, 755, 765, 786, 821, 824, 850, 900, 952, 977, 997, 1033, 1080, 1103, 1123, 1144, 1183, 1187, 1214, 1232, 1289, 1319, 1330, 1344, 1440, 1452, 1481, 1508, 1517, 1532, 1557, 1613, 1632, 1663, 1726, 1856, 3026, 3097, 3164, 3195, 3199, 3214, 3228, 3237, 3619, 3758
Zero-point energy: 5.226 eV
Entropy at 298.15 K (vibrations below 60 cm^-1 counted as 60): 494.4 J/(mol K)
Rotational constants (GHz): 1.378, 0.329, 0.298

CN(C)C[P@@H]S(C)(=O)=O, C4H12NO2PS

Harmonic vibrations (cm^-1): 44, 64, 67, 169, 196, 222, 230, 252, 264, 298, 338, 359, 391, 412, 431, 464, 553, 695, 719, 794, 830, 890, 905, 978, 982, 1063, 1070, 1123, 1152, 1162, 1200, 1279, 1306, 1334, 1340, 1352, 1444, 1451, 1459, 1468, 1484, 1495, 1506, 1508, 1518, 2421, 2943, 2950, 2958, 3052, 3079, 3083, 3109, 3126, 3132, 3163, 3172
Zero-point energy: 4.615 eV
Entropy at 298.15 K (vibrations below 60 cm^-1 counted as 60): 443.8 J/(mol K)
Rotational constants (GHz): 2.040, 0.769, 0.702

CN(c1ncno1)c1cccc2cncc(S(N)(=O)=O)c12, C12H11N5O3S

Harmonic vibrations (cm^-1): 24, 51, 81, 85, 103, 130, 152, 175, 190, 197, 215, 240, 263, 287, 304, 315, 338, 354, 418, 456, 466, 480, 488, 525, 530, 559, 563, 593, 618, 628, 631, 673, 722, 773, 779, 802, 821, 837, 886, 900, 925, 929, 947, 960, 969, 990, 998, 1008, 1054, 1084, 1094, 1137, 1153, 1164, 1183, 1187, 1200, 1229, 1244, 1255, 1273, 1328, 1358, 1384, 1392, 1404, 1412, 1432, 1458, 1490, 1495, 1511, 1524, 1574, 1594, 1615, 1621, 1651, 1660, 3038, 3142, 3152, 3186, 3188, 3190, 3213, 3230, 3263, 3522, 3644
Zero-point energy: 6.404 eV
Entropy at 298.15 K (vibrations below 60 cm^-1 counted as 60): 554.5 J/(mol K)
Rotational constants (GHz): 0.398, 0.314, 0.227